**Acidities (computed, isolated molecules, 298.15 K, ±1.9 kJ/mol)**

**N#CCCCN=[N+]=[N-]**

{"ion_formed": "N#C[CH-]CCN=[N+]=[N-]", "atom": "C", "deprotonation_enthalpy_kj_per_mol": 1534.0}

**[N-]=[N+]=NCCB(O)O**

{"ion_formed": "[N-]=[N+]=NCCB([O-])O", "atom": "O", "deprotonation_enthalpy_kj_per_mol": 1457.8}

**[N-]=[N+]=NCCC(N)=O**

{"ion_formed": "[N-]=[N+]=NCCC([NH-])=O", "atom": "N", "deprotonation_enthalpy_kj_per_mol": 1482.8}

**[N-]=[N+]=NCCCCO**

{"ion_formed": "[N-]=[N+]=NCCCC[O-]", "atom": "O", "deprotonation_enthalpy_kj_per_mol": 1539.6}